A distorted molecule, calculated positions (bohr) and forces (hartree/bohr, ±0.00018). Atoms in the order of the SMILES, hydrogens last

## CC(C)C/N=C/CF

Energy above the relaxed shape: 0.1298 hartree

20
positions, forces
C 0.993 -1.850 2.585 0.0628 -0.0642 0.0638
C -1.334 -1.471 1.545 -0.1808 0.0345 -0.0416
C -3.710 -0.956 3.721 0.0943 -0.0852 -0.0749
C -1.458 0.838 -0.118 -0.0163 -0.0115 -0.0618
N 0.133 0.324 -2.511 0.0048 0.0615 0.0333
C 1.734 2.192 -2.778 0.0192 -0.1257 -0.0865
C 3.776 1.708 -5.049 -0.1925 -0.0314 -0.0436
F 5.955 2.235 -4.398 0.1192 0.0295 0.0289
H 2.200 -2.279 1.130 0.0395 -0.0098 -0.0361
H 0.979 -3.659 3.742 0.0044 0.0252 -0.0035
H 1.825 -0.301 3.568 -0.0005 0.0115 0.0139
H -2.159 -2.960 0.078 0.0238 0.0167 0.0402
H -3.717 -2.666 4.661 -0.0034 -0.0371 0.0268
H -3.156 0.352 4.887 0.0219 0.0820 0.0595
H -5.302 -0.855 2.756 -0.0742 0.0200 -0.0398
H -0.784 2.540 0.605 0.0167 0.0269 0.0284
H -3.384 1.429 -0.842 0.0148 -0.0203 0.0101
H 2.316 3.532 -1.561 0.0050 0.0531 0.0478
H 2.868 2.951 -6.622 0.0291 -0.0133 0.0160
H 3.441 -0.369 -5.780 0.0121 0.0376 0.0190